A distorted molecule: calculated positions (Å) and forces (eV/Å, ±0.009); atoms in the order of the SMILES, hydrogens last

**COc1ccc(CC(=N)CC#N)cc1**

Energy above the relaxed shape: 1.978 eV

atom x y z Fx Fy Fz
C1 0.265 4.259 0.815 -0.021 0.012 0.020
O2 0.118 3.524 -0.384 0.003 -0.038 0.010
C3 0.305 2.181 -0.307 0.005 0.012 -0.028
C4 0.162 1.480 -1.508 0.007 -0.015 0.022
C5 0.334 0.109 -1.533 -0.010 -0.049 0.002
C6 0.655 -0.599 -0.370 0.479 0.623 0.118
C7 0.798 -2.101 -0.411 3.193 2.175 1.515
C8 -0.473 -2.622 -0.455 -3.579 -8.506 -9.753
N9 -0.812 -3.579 -1.593 0.707 3.799 4.898
C10 -1.649 -2.439 0.321 -0.898 1.417 2.166
C11 -1.227 -2.544 1.716 -0.487 0.171 0.846
N12 -0.859 -2.622 2.810 0.059 -0.024 -0.105
C13 0.792 0.109 0.815 -0.004 0.019 0.027
C14 0.622 1.493 0.859 -0.036 0.031 0.029
H15 1.277 4.167 1.212 0.001 -0.005 0.005
H16 0.069 5.294 0.557 0.003 0.001 -0.002
H17 -0.453 3.931 1.570 0.014 0.007 -0.015
H18 -0.082 2.032 -2.404 0.000 -0.001 -0.006
H19 0.216 -0.423 -2.469 -0.004 -0.018 -0.010
H20 1.207 -2.450 0.540 0.552 0.249 0.186
H21 1.486 -2.405 -1.201 -0.468 -0.207 -0.003
H22 0.000 -3.710 -2.197 0.362 0.341 0.240
H23 -1.970 -1.411 0.146 -0.329 0.157 0.261
H24 -2.488 -3.105 0.133 0.437 -0.155 -0.403
H25 1.028 -0.419 1.730 0.016 0.007 -0.006
H26 0.737 2.009 1.800 0.004 -0.006 -0.014